(AlP)2 clusters by shape (machine-learned potential, ±0.017 eV), computed

| shape | neighbours per atom | length × width × height (Å) | energy above the lowest (eV) |
| --- | --- | --- | --- |
| puckered ring | 2.0 | 2.2 × 2.1 × 0.9 | 0.90 |
| flat sheet | 2.5 | 4.1 × 1.9 × 0.0 | 0.00 |
| flat ring | 2.0 | 3.2 × 2.1 × 0.0 | 0.70 |

Lowest (Å):
4
Al2P2
P       1.395     -0.324     -0.923
Al      2.189     -0.204      1.436
Al     -0.484      0.834     -2.081
P       0.311      0.956      0.278

(KI)14 clusters by shape (from a machine-learned potential, ±1.7 kJ/mol)

| shape | neighbours per atom | length × width × height (Å) | energy above the lowest of the shapes tried (kJ/mol) |
| --- | --- | --- | --- |
| hollow cage | 3.0 | 11.6 × 11.2 × 8.5 | 167 |
| block of 2 × 2 × 7 atoms | 3.7 | 20.4 × 3.8 × 3.7 | 0 |

Lowest (Å):
I (0.68, 3.82, 9.83); K (1.97, 0.76, 10.12); K (-2.21, 2.16, 9.91); I (-0.92, -0.88, 10.39); K (0.69, 3.23, 6.49); I (2.33, 0.21, 6.83); I (-2.49, 1.88, 6.58); I (0.84, 3.02, 3.09); K (-2.20, 1.44, 3.24); K (-0.85, -1.14, 7.01); K (2.13, -0.14, 3.47); I (-0.91, -1.72, 3.64); K (0.84, 2.41, -0.25); I (2.37, -0.65, 0.13); I (-2.36, 1.16, -0.13); I (1.00, 2.18, -3.64); K (-2.10, 0.70, -3.48); K (-0.83, -1.90, 0.25); K (2.17, -1.02, -3.24); I (-0.92, -2.50, -3.10); K (0.99, 1.57, -7.00); I (2.41, -1.55, -6.57); I (-2.28, 0.45, -6.84); I (-0.90, -3.24, -9.85); K (-1.94, -0.08, -10.13); K (-0.85, -2.69, -6.50); K (2.12, -1.82, -9.90); I (1.08, 1.31, -10.38)

(KI)9 clusters by shape (machine-learned potential, ±1.7 kJ/mol)

shape,neighbours per atom,length × width × height (Å),energy above the lowest of the shapes tried (kJ/mol)
stack of 3 rings of 6 atoms,3.3,7.0 × 6.9 × 6.1,43
block of 2 × 3 × 3 atoms,3.7,7.0 × 7.0 × 3.7,0

Lowest (Å):
K 0.229 0.162 0.150
I -0.131 -0.016 3.470
K 0.232 0.159 6.791
I -0.134 3.481 -0.027
K -0.007 3.484 3.473
I -0.133 3.478 6.973
K 0.223 6.801 0.153
I -0.144 6.983 3.472
K 0.215 6.799 6.793
I 3.519 0.090 0.072
K 3.379 0.080 3.469
I 3.522 0.091 6.865
K 3.378 3.487 0.061
I 3.452 3.490 3.471
K 3.378 3.488 6.880
I 3.512 6.884 0.078
K 3.367 6.900 3.474
I 3.505 6.885 6.870

(LiF)2 clusters by shape (machine-learned potential, ±0.017 eV)

shape,neighbours per atom,length × width × height (Å),energy above the lowest (eV)
chain,1.5,5.0 × 0.1 × 0.0,1.27
flat ring,2.0,2.0 × 1.7 × 0.0,0.00

Lowest (Å):
atom,x,y,z
F,0.531,-0.532,-2.305
F,1.271,1.195,-0.464
Li,1.643,0.754,-2.081
Li,0.156,-0.092,-0.689